Calculated geometry and vibrations (isolated molecules, Å, at the energy minimum)

**C=Cc1c[nH]c(Br)n1, C5H5BrN2**

13
C=Cc1c[nH]c(Br)n1
C -1.5733 1.9192 0.5658
C -0.3025 1.5094 0.5392
C 0.1149 0.1953 0.0796
C 1.3889 -0.3087 0.0333
N 1.2660 -1.5859 -0.4664
C -0.0576 -1.7804 -0.6918
Br -0.6762 -3.3968 -1.3743
N -0.7871 -0.7516 -0.3847
H -1.8295 2.9060 0.9206
H -2.3680 1.2674 0.2329
H 0.4900 2.1668 0.8749
H 2.3389 0.1126 0.3054
H 1.9954 -2.2533 -0.6344

Vibrational wavenumbers, cm⁻¹: 113, 138, 158, 297, 303, 358, 491, 494, 600, 663, 688, 728, 782, 939, 967, 992, 1010, 1048, 1106, 1187, 1296, 1322, 1348, 1437, 1467, 1515, 1576, 1694, 3158, 3171, 3257, 3281, 3680
Zero-point energy: 246.8 kJ/mol
Entropy at 298.15 K (vibrations below 60 cm^-1 counted as 60): 365.2 J/(mol K)
Rotational constants (GHz): 4.046, 0.691, 0.590

**C=Cc1c[nH]c(C#N)n1, C6H5N3**

14
C=Cc1c[nH]c(C#N)n1
C 1.7783 1.0591 -1.7998
C 1.3236 -0.1174 -1.3626
C 0.3129 -0.2541 -0.3243
C -0.2164 -1.4208 0.1799
N -1.1264 -1.0420 1.1268
C -1.1140 0.3196 1.1577
C -1.9527 1.0562 2.0432
N -2.6508 1.6135 2.7795
N -0.2612 0.8283 0.3001
H 1.4025 1.9830 -1.3848
H 2.5283 1.1095 -2.5741
H 1.7029 -1.0411 -1.7812
H -0.0249 -2.4525 -0.0507
H -1.7023 -1.6413 1.6903

Vibrational wavenumbers, cm⁻¹: 107, 125, 136, 229, 280, 468, 469, 535, 546, 573, 601, 693, 715, 742, 799, 948, 992, 1010, 1011, 1062, 1118, 1227, 1320, 1324, 1371, 1440, 1467, 1539, 1573, 1695, 2291, 3161, 3175, 3260, 3281, 3666
Zero-point energy: 268.8 kJ/mol
Entropy at 298.15 K (vibrations below 60 cm^-1 counted as 60): 364.2 J/(mol K)
Rotational constants (GHz): 4.330, 1.042, 0.840

**C=Cc1c[nH]c(C(=O)OC)n1, C7H8N2O2**

19
C=Cc1c[nH]c(C(=O)OC)n1
C -3.1913 -1.5757 0.5858
C -2.1915 -1.5754 1.4710
C -0.9044 -0.9387 1.2338
C 0.1763 -0.8903 2.0907
N 1.1417 -0.1905 1.4303
C 0.6257 0.1538 0.2215
C 1.4640 0.9254 -0.7088
O 2.5944 1.2560 -0.4256
O 0.8535 1.2043 -1.8529
C 1.6522 1.9557 -2.7757
N -0.6042 -0.2790 0.0668
H -3.0771 -1.0867 -0.3709
H -4.1284 -2.0629 0.8077
H -2.3111 -2.0674 2.4284
H 0.3221 -1.2855 3.0794
H 2.0693 0.0458 1.7369
H 2.5447 1.3961 -3.0419
H 1.0209 2.1102 -3.6421
H 1.9432 2.9049 -2.3342

Vibrational wavenumbers, cm⁻¹: 66, 102, 104, 118, 154, 197, 214, 308, 326, 381, 475, 512, 586, 625, 667, 697, 739, 798, 803, 827, 941, 976, 998, 1010, 1031, 1061, 1109, 1186, 1190, 1226, 1282, 1323, 1339, 1404, 1441, 1478, 1489, 1498, 1507, 1552, 1576, 1693, 1762, 3068, 3150, 3158, 3171, 3187, 3257, 3277, 3656
Zero-point energy: 386.9 kJ/mol
Entropy at 298.15 K (vibrations below 60 cm^-1 counted as 60): 421.3 J/(mol K)
Rotational constants (GHz): 2.484, 0.648, 0.515